Bond lengths and angles (computed, isolated molecules, atoms numbered as in the SMILES, hydrogens last)

C#Cc1[nH]nc(NOC)c1N

bond: length (Å)
- C1#C2: 1.208
- C2-C3: 1.412
- C3:N4: 1.367
- N4:N5: 1.338
- N5:C6: 1.327
- C6-N7: 1.403
- N7-O8: 1.439
- O8-C9: 1.419
- C6:C10: 1.409
- C10-N11: 1.393
- C10:C3: 1.383
- C1-H12: 1.062
- N4-H13: 1.002
- N7-H14: 1.016
- C9-H15: 1.090
- C9-H16: 1.090
- C9-H17: 1.087
- N11-H18: 1.009
- N11-H19: 1.009

angle: value (degrees)
- C1-C2-C3: 178.4
- C2-C3-N4: 123.8
- C2-C3-C10: 129.9
- N4-C3-C10: 106.3
- C3-N4-N5: 112.7
- N4-N5-C6: 104.6
- N5-C6-N7: 121.0
- N5-C6-C10: 112.3
- N7-C6-C10: 126.5
- C6-N7-O8: 108.2
- N7-O8-C9: 107.5
- C6-C10-N11: 127.0
- C6-C10-C3: 104.0
- N11-C10-C3: 128.9

C#Cc1[nH]nc2c(F)nc(C(=O)[C@@H](OC)OC(F)(F)F)nc12

bond: length (Å)
- C1#C2: 1.206
- C2-C3: 1.410
- C3:N4: 1.357
- N4:N5: 1.334
- N5:C6: 1.340
- C6:C7: 1.415
- C7-F8: 1.316
- C7:N9: 1.285
- N9:C10: 1.370
- C10-C11: 1.505
- C11=O12: 1.200
- C11-C13: 1.534
- C13-O14: 1.372
- O14-C15: 1.423
- C13-O16: 1.430
- O16-C17: 1.338
- C17-F18: 1.317
- C17-F19: 1.337
- C17-F20: 1.343
- C10:N21: 1.311
- N21:C22: 1.354
- C22:C3: 1.399
- C22:C6: 1.414
- C1-H23: 1.062
- N4-H24: 1.007
- C13-H25: 1.093
- C15-H26: 1.092
- C15-H27: 1.084
- C15-H28: 1.089

angle: value (degrees)
- C1-C2-C3: 179.9
- C2-C3-N4: 123.3
- C2-C3-C22: 132.5
- N4-C3-C22: 104.3
- C3-N4-N5: 116.0
- N4-N5-C6: 102.6
- N5-C6-C7: 132.1
- N5-C6-C22: 112.6
- C7-C6-C22: 115.2
- C6-C7-F8: 119.5
- C6-C7-N9: 121.8
- F8-C7-N9: 118.7
- C7-N9-C10: 117.6
- N9-C10-C11: 115.7

C#Cc1[nH]ncc1[C@@H](Cc1cnncc1OCC)C(=O)OC

bond: length (Å)
- C1#C2: 1.207
- C2-C3: 1.415
- C3:N4: 1.359
- N4:N5: 1.340
- N5:C6: 1.330
- C6:C7: 1.409
- C7-C8: 1.499
- C8-C9: 1.543
- C9-C10: 1.498
- C10:C11: 1.391
- C11:N12: 1.332
- N12:N13: 1.328
- N13:C14: 1.331
- C14:C15: 1.399
- C15-O16: 1.345
- O16-C17: 1.429
- C17-C18: 1.507
- C8-C19: 1.513
- C19=O20: 1.205
- C19-O21: 1.338
- O21-C22: 1.434
- C7:C3: 1.385
- C15:C10: 1.389
- C1-H23: 1.063
- N4-H24: 1.004
- C6-H25: 1.077
- C8-H26: 1.090
- C9-H27: 1.091
- C9-H28: 1.088
- C11-H29: 1.084
- C14-H30: 1.080
- C17-H31: 1.092
- C17-H32: 1.093
- C18-H33: 1.088
- C18-H34: 1.088
- C18-H35: 1.089
- C22-H36: 1.087
- C22-H37: 1.083
- C22-H38: 1.087

angle: value (degrees)
- C1-C2-C3: 177.3
- C2-C3-N4: 122.9
- C2-C3-C7: 130.9
- N4-C3-C7: 106.1
- C3-N4-N5: 113.1
- N4-N5-C6: 104.5
- N5-C6-C7: 112.0
- C6-C7-C8: 128.9
- C6-C7-C3: 104.3
- C8-C7-C3: 126.6
- C7-C8-C9: 112.1
- C7-C8-C19: 108.7
- C9-C8-C19: 109.7
- C8-C9-C10: 110.6

C#Cc1[nH]ncc1O[C@@H]1CCC[C@@H](C=C)C1

bond: length (Å)
- C1#C2: 1.207
- C2-C3: 1.411
- C3:N4: 1.363
- N4:N5: 1.331
- N5:C6: 1.334
- C6:C7: 1.409
- C7-O8: 1.348
- O8-C9: 1.436
- C9-C10: 1.517
- C10-C11: 1.525
- C11-C12: 1.525
- C12-C13: 1.524
- C13-C14: 1.500
- C14=C15: 1.333
- C13-C16: 1.533
- C7:C3: 1.387
- C16-C9: 1.523
- C1-H17: 1.062
- N4-H18: 1.003
- C6-H19: 1.075
- C9-H20: 1.094
- C10-H21: 1.090
- C10-H22: 1.093
- C11-H23: 1.090
- C11-H24: 1.092
- C12-H25: 1.095
- C12-H26: 1.091
- C13-H27: 1.097
- C14-H28: 1.086
- C15-H29: 1.080
- C15-H30: 1.081
- C16-H31: 1.094
- C16-H32: 1.092

angle: value (degrees)
- C1-C2-C3: 179.7
- C2-C3-N4: 123.6
- C2-C3-C7: 131.2
- N4-C3-C7: 105.2
- C3-N4-N5: 113.5
- N4-N5-C6: 105.0
- N5-C6-C7: 111.0
- C6-C7-O8: 131.3
- C6-C7-C3: 105.2
- O8-C7-C3: 123.5
- C7-O8-C9: 115.9
- O8-C9-C10: 106.0
- O8-C9-C16: 110.7
- C10-C9-C16: 111.5

C#Cc1[nH]ncc1O[C@@H]1CCC[C@H](C=C)C1

bond: length (Å)
- C1#C2: 1.207
- C2-C3: 1.411
- C3:N4: 1.363
- N4:N5: 1.330
- N5:C6: 1.335
- C6:C7: 1.409
- C7-O8: 1.348
- O8-C9: 1.430
- C9-C10: 1.514
- C10-C11: 1.525
- C11-C12: 1.525
- C12-C13: 1.531
- C13-C14: 1.496
- C14=C15: 1.332
- C13-C16: 1.533
- C7:C3: 1.387
- C16-C9: 1.520
- C1-H17: 1.061
- N4-H18: 1.003
- C6-H19: 1.075
- C9-H20: 1.097
- C10-H21: 1.093
- C10-H22: 1.090
- C11-H23: 1.094
- C11-H24: 1.090
- C12-H25: 1.091
- C12-H26: 1.095
- C13-H27: 1.096
- C14-H28: 1.087
- C15-H29: 1.080
- C15-H30: 1.082
- C16-H31: 1.091
- C16-H32: 1.094

angle: value (degrees)
- C1-C2-C3: 179.6
- C2-C3-N4: 123.4
- C2-C3-C7: 131.4
- N4-C3-C7: 105.2
- C3-N4-N5: 113.6
- N4-N5-C6: 105.0
- N5-C6-C7: 111.0
- C6-C7-O8: 131.4
- C6-C7-C3: 105.2
- O8-C7-C3: 123.4
- C7-O8-C9: 115.8
- O8-C9-C10: 106.9
- O8-C9-C16: 111.2
- C10-C9-C16: 111.1

C#Cc1[nH]ncc1[P@@](C)COCN(C)c1ccc(S)c(CO)c1

bond: length (Å)
- C1#C2: 1.207
- C2-C3: 1.416
- C3:N4: 1.356
- N4:N5: 1.338
- N5:C6: 1.331
- C6:C7: 1.413
- C7-P8: 1.812
- P8-C9: 1.831
- P8-C10: 1.854
- C10-O11: 1.417
- O11-C12: 1.419
- C12-N13: 1.427
- N13-C14: 1.446
- N13-C15: 1.393
- C15:C16: 1.403
- C16:C17: 1.386
- C17:C18: 1.393
- C18-S19: 1.769
- C18:C20: 1.398
- C20-C21: 1.502
- C21-O22: 1.423
- C20:C23: 1.392
- C7:C3: 1.391
- C23:C15: 1.400
- C1-H24: 1.062
- N4-H25: 1.005
- C6-H26: 1.077
- C9-H27: 1.089
- C9-H28: 1.088
- C9-H29: 1.089
- C10-H30: 1.094
- C10-H31: 1.095
- C12-H32: 1.091
- C12-H33: 1.089
- C14-H34: 1.091
- C14-H35: 1.095
- C14-H36: 1.087
- C16-H37: 1.079
- C17-H38: 1.082
- S19-H39: 1.341
- C21-H40: 1.091
- C21-H41: 1.094
- O22-H42: 0.971
- C23-H43: 1.081

angle: value (degrees)
- C1-C2-C3: 179.0
- C2-C3-N4: 122.5
- C2-C3-C7: 130.6
- N4-C3-C7: 106.9
- C3-N4-N5: 112.6
- N4-N5-C6: 104.9
- N5-C6-C7: 112.2
- C6-C7-P8: 131.7
- C6-C7-C3: 103.5
- P8-C7-C3: 124.5
- C7-P8-C9: 99.9
- C7-P8-C10: 101.3
- C9-P8-C10: 100.1
- P8-C10-O11: 114.1